Calculated conformers (gas phase, atoms numbered as in the SMILES, hydrogens last, ±0.004 eV):

**C#C[C@@H]1CC[C@H](C=C)[C@@]1(NN)S(C)(=O)=O**

conformer	shape	ΔE (eV)
1	C5-C6-C7-C8 7°; C6-C9-N10-N11 69°; C9-N10-N11-H27 -85°; C6-C9-S12-C13 176°; hydrogen bond N11-H···O14 2.11 Å	0.000
2	C5-C6-C7-C8 108°; C6-C9-N10-N11 81°; C9-N10-N11-H27 -152°; C6-C9-S12-C13 -43°	0.004
3	C5-C6-C7-C8 3°; C6-C9-N10-N11 -61°; C9-N10-N11-H27 96°; C6-C9-S12-C13 171°	0.045
4	C5-C6-C7-C8 127°; C6-C9-N10-N11 57°; C9-N10-N11-H27 -164°; C6-C9-S12-C13 160°; hydrogen bond N11-H···O14 2.22 Å	0.143
5	C5-C6-C7-C8 10°; C6-C9-N10-N11 -53°; C9-N10-N11-H27 76°; C6-C9-S12-C13 -170°	0.208

**CO[C@@](C)(Cl)Cc1nnn[nH]1**

conformer	shape	ΔE (eV)
1	C1-O2-C3-C4 -52°; O2-C3-C6-C7 65°; C3-C6-C7-N8 121°	0.000
2	C1-O2-C3-C4 -52°; O2-C3-C6-C7 -59°; C3-C6-C7-N8 -141°; hydrogen bond N11-H···O2 2.24 Å	0.020
3	C1-O2-C3-C4 -50°; O2-C3-C6-C7 178°; C3-C6-C7-N8 -114°	0.025
4	C1-O2-C3-C4 177°; O2-C3-C6-C7 170°; C3-C6-C7-N8 -116°	0.048
5	C1-O2-C3-C4 -177°; O2-C3-C6-C7 60°; C3-C6-C7-N8 145°; hydrogen bond N11-H···O2 2.27 Å	0.061